Conformers (calculated, gas phase, atoms numbered as in the SMILES, hydrogens last, from a machine-learned potential, ±0.004 eV)

C[C@@H]1CC(=O)OC1=O

{"conformer": "1", "shape": "differs in other angles", "delta_e_ev": 0.000}
{"conformer": "2", "shape": "differs in other angles", "delta_e_ev": 0.012}

CC[C@@H]1CC(=O)OC1=O

{"conformer": "1", "shape": "C1-C2-C3-C4 -67°", "delta_e_ev": 0.000}
{"conformer": "2", "shape": "C1-C2-C3-C4 58°", "delta_e_ev": 0.005}
{"conformer": "3", "shape": "C1-C2-C3-C4 -179°", "delta_e_ev": 0.025}
{"conformer": "4", "shape": "C1-C2-C3-C4 -169°", "delta_e_ev": 0.031}

CO[C@@H]1CC(=O)OC1=O

{"conformer": "1", "shape": "C1-O2-C3-C4 -166°", "delta_e_ev": 0.000}
{"conformer": "2", "shape": "C1-O2-C3-C4 -175°", "delta_e_ev": 0.003}
{"conformer": "3", "shape": "C1-O2-C3-C4 -75°", "delta_e_ev": 0.081}
{"conformer": "4", "shape": "C1-O2-C3-C4 67°", "delta_e_ev": 0.086}
{"conformer": "5", "shape": "C1-O2-C3-C4 -82°", "delta_e_ev": 0.100}

Cc1ccc([C@@H]2CC(=O)OC2=O)cc1

{"conformer": "1", "shape": "C4-C5-C6-C7 36°", "delta_e_ev": 0.000}
{"conformer": "2", "shape": "C4-C5-C6-C7 -112°", "delta_e_ev": 0.006}

NC[C@@H]1CC(=O)OC1=O

{"conformer": "1", "shape": "H10-N1-C2-C3 -161°; N1-C2-C3-C4 60°", "delta_e_ev": 0.000}
{"conformer": "2", "shape": "H10-N1-C2-C3 -65°; N1-C2-C3-C4 -171°", "delta_e_ev": 0.061}
{"conformer": "3", "shape": "H10-N1-C2-C3 169°; N1-C2-C3-C4 -64°", "delta_e_ev": 0.074}
{"conformer": "4", "shape": "H10-N1-C2-C3 -53°; N1-C2-C3-C4 -177°", "delta_e_ev": 0.086}